Computed bond lengths and angles (isolated molecules, atoms numbered as in the SMILES, hydrogens last):

**CC(C)[C@H]1CCC[C@H](P(=O)(O)O)C1**

bond,length (Å)
C1-C2,1.526
C2-C3,1.526
C2-C4,1.537
C4-C5,1.528
C5-C6,1.525
C6-C7,1.526
C7-C8,1.535
C8-P9,1.795
P9=O10,1.465
P9-O11,1.594
P9-O12,1.594
C8-C13,1.537
C13-C4,1.530
C1-H14,1.090
C1-H15,1.090
C1-H16,1.091
C2-H17,1.095
C3-H18,1.090
C3-H19,1.089
C3-H20,1.091
C4-H21,1.095
C5-H22,1.092
C5-H23,1.095
C6-H24,1.092
C6-H25,1.091
C7-H26,1.094
C7-H27,1.090
C8-H28,1.095
O11-H29,0.961
O12-H30,0.962
C13-H31,1.093
C13-H32,1.090

angle,value (degrees)
C1-C2-C3,110.0
C1-C2-C4,111.6
C3-C2-C4,113.9
C2-C4-C5,112.5
C2-C4-C13,113.2
C5-C4-C13,109.5
C4-C5-C6,111.3
C5-C6-C7,110.8
C6-C7-C8,112.3
C7-C8-P9,112.2
C7-C8-C13,111.1
P9-C8-C13,112.5
C8-P9-O10,120.3
C8-P9-O11,102.1

**CC(C)[C@H]1CCC[C@H](S(C)(=O)=O)C1**

bond,length (Å)
C1-C2,1.526
C2-C3,1.527
C2-C4,1.539
C4-C5,1.532
C5-C6,1.525
C6-C7,1.528
C7-C8,1.526
C8-S9,1.786
S9-C10,1.769
S9=O11,1.436
S9=O12,1.436
C8-C13,1.530
C13-C4,1.533
C1-H14,1.092
C1-H15,1.088
C1-H16,1.090
C2-H17,1.094
C3-H18,1.089
C3-H19,1.090
C3-H20,1.092
C4-H21,1.095
C5-H22,1.094
C5-H23,1.089
C6-H24,1.091
C6-H25,1.093
C7-H26,1.092
C7-H27,1.091
C8-H28,1.093
C10-H29,1.087
C10-H30,1.088
C10-H31,1.085
C13-H32,1.087
C13-H33,1.092

angle,value (degrees)
C1-C2-C3,109.4
C1-C2-C4,111.2
C3-C2-C4,111.4
C2-C4-C5,113.6
C2-C4-C13,113.3
C5-C4-C13,108.1
C4-C5-C6,112.0
C5-C6-C7,111.3
C6-C7-C8,110.6
C7-C8-S9,112.3
C7-C8-C13,111.2
S9-C8-C13,107.4
C8-S9-C10,104.7
C8-S9-O11,107.6

**C[C@H]1CCC[C@H](C(=O)O)C1**

bond,length (Å)
C1-C2,1.521
C2-C3,1.526
C3-C4,1.525
C4-C5,1.526
C5-C6,1.526
C6-C7,1.512
C7=O8,1.204
C7-O9,1.352
C6-C10,1.533
C10-C2,1.526
C1-H11,1.090
C1-H12,1.090
C1-H13,1.092
C2-H14,1.097
C3-H15,1.096
C3-H16,1.092
C4-H17,1.091
C4-H18,1.091
C5-H19,1.089
C5-H20,1.093
C6-H21,1.094
O9-H22,0.965
C10-H23,1.094
C10-H24,1.089

angle,value (degrees)
C1-C2-C3,111.5
C1-C2-C10,110.8
C3-C2-C10,109.8
C2-C3-C4,111.8
C3-C4-C5,111.5
C4-C5-C6,112.0
C5-C6-C7,111.2
C5-C6-C10,111.1
C7-C6-C10,111.8
C6-C7-O8,126.2
C6-C7-O9,112.0
O8-C7-O9,121.7
C6-C10-C2,112.1

**C[C@H]1CCC[C@H](C(C)(C)C)C1**

bond,length (Å)
C1-C2,1.526
C2-C3,1.529
C3-C4,1.524
C4-C5,1.526
C5-C6,1.532
C6-C7,1.551
C7-C8,1.529
C7-C9,1.531
C7-C10,1.531
C6-C11,1.532
C11-C2,1.533
C1-H12,1.089
C1-H13,1.090
C1-H14,1.091
C2-H15,1.094
C3-H16,1.094
C3-H17,1.092
C4-H18,1.091
C4-H19,1.093
C5-H20,1.094
C5-H21,1.090
C6-H22,1.098
C8-H23,1.091
C8-H24,1.090
C8-H25,1.090
C9-H26,1.089
C9-H27,1.091
C9-H28,1.092
C10-H29,1.091
C10-H30,1.089
C10-H31,1.092
C11-H32,1.094
C11-H33,1.091

angle,value (degrees)
C1-C2-C3,112.0
C1-C2-C11,112.2
C3-C2-C11,110.1
C2-C3-C4,111.9
C3-C4-C5,111.1
C4-C5-C6,111.7
C5-C6-C7,113.8
C5-C6-C11,108.9
C7-C6-C11,113.4
C6-C7-C8,112.5
C6-C7-C9,109.7
C6-C7-C10,109.8
C8-C7-C9,108.6
C8-C7-C10,108.6

**C[C@H]1CCC[C@@H](C(F)(F)F)C1**

bond,length (Å)
C1-C2,1.521
C2-C3,1.526
C3-C4,1.524
C4-C5,1.524
C5-C6,1.528
C6-C7,1.508
C7-F8,1.341
C7-F9,1.341
C7-F10,1.341
C6-C11,1.527
C11-C2,1.527
C1-H12,1.090
C1-H13,1.090
C1-H14,1.092
C2-H15,1.096
C3-H16,1.092
C3-H17,1.096
C4-H18,1.094
C4-H19,1.090
C5-H20,1.093
C5-H21,1.089
C6-H22,1.094
C11-H23,1.091
C11-H24,1.094

angle,value (degrees)
C1-C2-C3,111.4
C1-C2-C11,110.6
C3-C2-C11,110.1
C2-C3-C4,111.7
C3-C4-C5,111.2
C4-C5-C6,110.5
C5-C6-C7,111.0
C5-C6-C11,111.2
C7-C6-C11,110.9
C6-C7-F8,111.9
C6-C7-F9,111.8
C6-C7-F10,112.3
F8-C7-F9,106.8
F8-C7-F10,106.9

**C[C@H]1CCC[C@@H](CN)C1**

bond,length (Å)
C1-C2,1.521
C2-C3,1.526
C3-C4,1.524
C4-C5,1.524
C5-C6,1.526
C6-C7,1.528
C7-N8,1.459
C6-C9,1.525
C9-C2,1.527
C1-H10,1.092
C1-H11,1.090
C1-H12,1.090
C2-H13,1.096
C3-H14,1.096
C3-H15,1.092
C4-H16,1.094
C4-H17,1.091
C5-H18,1.096
C5-H19,1.092
C6-H20,1.098
C7-H21,1.092
C7-H22,1.093
N8-H23,1.012
N8-H24,1.011
C9-H25,1.093
C9-H26,1.098

angle,value (degrees)
C1-C2-C3,111.3
C1-C2-C9,111.1
C3-C2-C9,110.1
C2-C3-C4,111.8
C3-C4-C5,111.0
C4-C5-C6,111.8
C5-C6-C7,110.4
C5-C6-C9,109.9
C7-C6-C9,112.4
C6-C7-N8,117.0
C6-C9-C2,112.7